Computed effects of one substituent (gas phase, 298.15 K, machine-learned potential, ±1.9 kJ/mol):

Bond dissociation enthalpy

substituent: molecule | product | bond dissociation enthalpy (kJ/mol)
- phenyl: CCC(Cl)Cc1ccccc1 | CCC(Cl)[CH]c1ccccc1 + [H] | 370.4
- ethynyl: C#CCC(Cl)CC | C#C[CH]C(Cl)CC + [H] | 376.3
- cyano: CCC(Cl)CC#N | CCC(Cl)[CH]C#N + [H] | 393.6
- methyl: CCC(Cl)CC | C[CH]C(Cl)CC + [H] | 409.1
- fluoro: CCC(Cl)CF | CCC(Cl)[CH]F + [H] | 416.3
- methoxymethyl: CCC(Cl)CCOC | CCC(Cl)[CH]COC + [H] | 416.9
- H: CCC(C)Cl | [CH2]C(Cl)CC + [H] | 425.2

- carbamoyl: CCS(=O)(=O)NCC(N)=O | CC[S](=O)=O + [NH]CC(N)=O | 305.4
- nitro: CCS(=O)(=O)NC[N+](=O)[O-] | CC[S](=O)=O + [NH]C[N+](=O)[O-] | 310.3
- carboxy: CCS(=O)(=O)NCC(=O)O | CC[S](=O)=O + [NH]CC(=O)O | 311.2
- hydroxymethyl: CCS(=O)(=O)NCCO | CC[S](=O)=O + [NH]CCO | 311.5
- formyl: CCS(=O)(=O)NCC=O | CC[S](=O)=O + [NH]CC=O | 311.8
- methoxycarbonyl: CCS(=O)(=O)NCC(=O)OC | CC[S](=O)=O + COC(=O)C[NH] | 312.1
- methylthio: CCS(=O)(=O)NCSC | CC[S](=O)=O + CSC[NH] | 312.7
- methyl: CCNS(=O)(=O)CC | CC[NH] + CC[S](=O)=O | 312.7
- isopropyl: CCS(=O)(=O)NCC(C)C | CC[S](=O)=O + CC(C)C[NH] | 312.9
- ethyl: CCCNS(=O)(=O)CC | CCC[NH] + CC[S](=O)=O | 313.1
- ethynyl: C#CCNS(=O)(=O)CC | C#CC[NH] + CC[S](=O)=O | 313.9
- cyclopropyl: CCS(=O)(=O)NCC1CC1 | CC[S](=O)=O + [NH]CC1CC1 | 314.8
- chloro: CCS(=O)(=O)NCCl | CC[S](=O)=O + [NH]CCl | 315.3
- fluoro: CCS(=O)(=O)NCF | CC[S](=O)=O + [NH]CF | 315.7
- bromo: CCS(=O)(=O)NCBr | CC[S](=O)=O + [NH]CBr | 316.3
- aminomethyl: CCS(=O)(=O)NCCN | CC[S](=O)=O + [NH]CCN | 316.7
- dimethylamino: CCS(=O)(=O)NCN(C)C | CC[S](=O)=O + CN(C)C[NH] | 317.9
- phenyl: CCS(=O)(=O)NCc1ccccc1 | CC[S](=O)=O + [NH]Cc1ccccc1 | 319.2
- hydroxy: CCS(=O)(=O)NCO | CC[S](=O)=O + [NH]CO | 322.3
- acetamido: CCS(=O)(=O)NCNC(C)=O | CC[S](=O)=O + CC(=O)NC[NH] | 326.3

Proton affinity

substituent: molecule | product | proton affinity (kJ/mol)
- nitro: O=[N+]([O-])c1nc(O)cs1 | O=[N+]([O-])c1[nH+]c(O)cs1 | 828.1
- cyano: N#Cc1nc(O)cs1 | N#Cc1[nH+]c(O)cs1 | 833.9
- trifluoromethyl: Oc1csc(C(F)(F)F)n1 | Oc1csc(C(F)(F)F)[nH+]1 | 850.5
- formyl: O=Cc1nc(O)cs1 | O=Cc1[nH+]c(O)cs1 | 864.8
- carboxy: O=C(O)c1nc(O)cs1 | O=C(O)c1[nH+]c(O)cs1 | 878.0
- hydroxy: Oc1csc(O)n1 | Oc1csc(O)[nH+]1 | 881.9
- ethynyl: C#Cc1nc(O)cs1 | C#Cc1[nH+]c(O)cs1 | 893.3
- methoxy: COc1nc(O)cs1 | COc1[nH+]c(O)cs1 | 905.9
- acetoxy: CC(=O)Oc1nc(O)cs1 | CC(=O)Oc1[nH+]c(O)cs1 | 909.7
- methylthio: CSc1nc(O)cs1 | CSc1[nH+]c(O)cs1 | 912.7
- hydroxymethyl: OCc1nc(O)cs1 | OCc1[nH+]c(O)cs1 | 913.4
- ethyl: CCc1nc(O)cs1 | CCc1[nH+]c(O)cs1 | 914.4
- cyclopropyl: Oc1csc(C2CC2)n1 | Oc1csc(C2CC2)[nH+]1 | 916.4
- amino: Nc1nc(O)cs1 | Nc1[nH+]c(O)cs1 | 916.9
- phenyl: Oc1csc(-c2ccccc2)n1 | Oc1csc(-c2ccccc2)[nH+]1 | 918.1
- acetamido: CC(=O)Nc1nc(O)cs1 | CC(=O)Nc1[nH+]c(O)cs1 | 918.6
- tert-butyl: CC(C)(C)c1nc(O)cs1 | CC(C)(C)c1[nH+]c(O)cs1 | 927.0
- benzyl: Oc1csc(Cc2ccccc2)n1 | Oc1csc(Cc2ccccc2)[nH+]1 | 930.8
- aminomethyl: NCc1nc(O)cs1 | NCc1[nH+]c(O)cs1 | 933.4
- dimethylamino: CN(C)c1nc(O)cs1 | CN(C)c1[nH+]c(O)cs1 | 944.7